Enthalpies of isomers (computed, gas phase, 298.15 K)

C18H34O2Si (±1.3 kJ/mol):

isomer: enthalpy above the lowest of these (kJ/mol)
CC[C@H]1CC[C@@H]2C[C@]3(OC)[C@H](C[Si](C)(C)C)OCC[C@]23C1: 0.0
CC[C@H]1CC[C@@H]2C[C@]3(OC)[C@@H](C[Si](C)(C)C)OCC[C@]23C1: 20.7
CC[C@H]1CC[C@@H]2C[C@]3(OC)[C@H](C[Si](C)(C)C)OCC[C@@]23C1: 33.7
CC[C@H]1CC[C@H]2C[C@@]3(OC)[C@H](C[Si](C)(C)C)OCC[C@@]23C1: 35.7

C7H10F3NO3 (±3 kJ/mol):

CN(C)/C=C/C(=O)OCOC(F)(F)F: 0.0
COC(CCC#N)(OC)OC(F)(F)F: 32.5

C5H8O2 (±0.7 kJ/mol):

C/C=C/CC(=O)O: 0.0
C/C=C\CC(=O)O: 5.4

C12H13FN6O2 (±1.3 kJ/mol):

C#Cc1nc([C@H](C)c2ncnc(N)c2[C@H](O)F)nn1CO: 0.0
C#Cc1nc([C@H](C)c2ncnc(N)c2[C@@H](O)F)nn1CO: 1.4

C14H19NO3S (±1.2 kJ/mol):

O=C(N[C@H](O)c1ccccc1CO)[C@H]1CCCCS1: 0.0
O=C(N[C@H](O)c1ccccc1CO)[C@@H]1CCCCS1: 16.4

C6H7N3O (±1.9 kJ/mol):

NC(=O)c1ccc(N)nc1: 0.0
NC(=O)c1ccc(N)cn1: 7.5
NC(=O)Nc1cccnc1: 21.5
NC(=O)c1cncc(N)c1: 30.4
C=Cc1cnc(C(N)=O)[nH]1: 46.4
Cc1cnncc1C(N)=O: 136.0
CC(=O)Nc1ccnnc1: 149.7
CN(C)c1nc(C#N)co1: 179.6
NCc1ccc(C=O)nn1: 221.4
O/N=C\Cc1ccncn1: 257.8
c1nnnc2c1COCC2: 304.1
CCc1ccc(N=[N+]=[N-])o1: 307.5

C11H13NO2 (±3 kJ/mol):

C=Cc1cccc(OCNC(C)=O)c1: 0.0
C=CCOc1cccc(NC(C)=O)c1: 22.7
NC(=O)c1cccc(OCC2CC2)c1: 31.2

C10H8ClNO4 (±3 kJ/mol):

O=C(/C=C(\O)Cl)Cc1ccc([N+](=O)[O-])cc1: 0.0
O=C(CCC(=O)[N+](=O)[O-])c1ccc(Cl)cc1: 1.3